## Isomers (calculated, isolated molecules, 298.15 K)

### C9H12N2O3S2 (±0.7 kcal/mol)

isomer                             ΔH relative to the lowest isomer listed (kcal/mol)
COc1ccc(NC(=S)NS(C)(=O)=O)cc1      24.3
CSc1ccc(S(C)(=O)=O)cc1NC(N)=O      0.0
CC(=O)NCNS(=O)(=O)c1cccc(S)c1      6.6
CC(=O)Nc1cccc(S(=O)(=O)NCS)c1      11.3
Nc1ccccc1NS(=O)(=O)[C@@H]1CCOS1    33.1
CSc1cccc(S(=O)(=O)NCC(N)=O)c1      7.6
CSCNS(=O)(=O)c1cccc(C(N)=O)c1      9.0
CO[C@@H]1CSCc2cc(S(N)(=O)=O)cnc21  30.5

### C5H6F3NO2 (±0.2 kcal/mol)

isomer                 ΔH relative to the lowest isomer listed (kcal/mol)
CC(=O)/C=N\COC(F)(F)F  5.4
CC(=O)/C=N/COC(F)(F)F  0.0